## Geometry and vibrations of CC(C)CC(=O)O, C5H10O2, computed (isolated molecules, Å, at the energy minimum)

Vibrational wavenumbers, cm⁻¹: 42, 98, 173, 231, 262, 325, 347, 420, 471, 531, 642, 667, 851, 882, 911, 936, 982, 995, 1129, 1141, 1192, 1209, 1262, 1297, 1356, 1377, 1408, 1422, 1431, 1464, 1496, 1502, 1513, 1520, 1817, 3027, 3029, 3039, 3055, 3086, 3099, 3106, 3114, 3125, 3771
Zero-point energy: 92.6 kcal/mol
Entropy at 298.15 K (vibrations below 60 cm^-1 counted as 60): 368.5 J/(mol K)
Rotational constants (GHz): 4.972, 1.537, 1.371

17
CC(C)CC(=O)O
C 0.741 -1.202 -0.809
C 0.702 0.083 0.008
C 1.599 -0.029 1.235
C -0.721 0.413 0.438
C -1.618 0.808 -0.702
O -1.262 1.152 -1.799
O -2.920 0.763 -0.348
H 0.115 -1.128 -1.696
H 1.758 -1.422 -1.133
H 0.393 -2.044 -0.207
H 1.057 0.903 -0.619
H 2.623 -0.263 0.947
H 1.611 0.900 1.805
H 1.248 -0.824 1.896
H -0.729 1.252 1.138
H -1.179 -0.427 0.963
H -3.419 1.066 -1.118